**Calculated conformers (gas phase, atoms numbered as in the SMILES, hydrogens last, from a machine-learned potential, ±0.1 kcal/mol)**

C#CC/C=C/[C@H](O)C(F)F

{"conformer": "1", "shape": "C2-C3-C4-C5 -2°; C4-C5-C6-O7 -1°; C5-C6-O7-H17 178°; C5-C6-C8-F9 -63°", "energy_above_the_lowest_kcal_per_mol": 0.00}
{"conformer": "2", "shape": "C2-C3-C4-C5 -122°; C4-C5-C6-O7 4°; C5-C6-O7-H17 179°; C5-C6-C8-F9 -63°", "energy_above_the_lowest_kcal_per_mol": 0.89}
{"conformer": "3", "shape": "C2-C3-C4-C5 0°; C4-C5-C6-O7 -115°; C5-C6-O7-H17 -54°; C5-C6-C8-F9 59°", "energy_above_the_lowest_kcal_per_mol": 1.53}
{"conformer": "4", "shape": "C2-C3-C4-C5 -123°; C4-C5-C6-O7 -10°; C5-C6-O7-H17 -57°; C5-C6-C8-F9 61°", "energy_above_the_lowest_kcal_per_mol": 1.59}
{"conformer": "5", "shape": "C2-C3-C4-C5 121°; C4-C5-C6-O7 -12°; C5-C6-O7-H17 -57°; C5-C6-C8-F9 61°", "energy_above_the_lowest_kcal_per_mol": 1.67}

C#CC/C=C\[C@H](O)C(F)F

{"conformer": "1", "shape": "C2-C3-C4-C5 134°; C4-C5-C6-O7 -153°; C5-C6-O7-H17 180°; C5-C6-C8-F9 176°", "energy_above_the_lowest_kcal_per_mol": 0.00}
{"conformer": "2", "shape": "C2-C3-C4-C5 -128°; C4-C5-C6-O7 -150°; C5-C6-O7-H17 -179°; C5-C6-C8-F9 174°", "energy_above_the_lowest_kcal_per_mol": 0.57}
{"conformer": "3", "shape": "C2-C3-C4-C5 -127°; C4-C5-C6-O7 -64°; C5-C6-O7-H17 -49°; C5-C6-C8-F9 -59°", "energy_above_the_lowest_kcal_per_mol": 0.85}
{"conformer": "4", "shape": "C2-C3-C4-C5 112°; C4-C5-C6-O7 44°; C5-C6-O7-H17 179°; C5-C6-C8-F9 179°", "energy_above_the_lowest_kcal_per_mol": 1.16}
{"conformer": "5", "shape": "C2-C3-C4-C5 -154°; C4-C5-C6-O7 -15°; C5-C6-O7-H17 -180°; C5-C6-C8-F9 179°", "energy_above_the_lowest_kcal_per_mol": 1.58}

CC(=O)N[C@](N)(O)CN(C)C

{"conformer": "1", "shape": "C1-C2-N4-C5 172°; C2-N4-C5-N6 71°; N4-C5-N6-H16 -58°; N4-C5-O7-H18 58°; N4-C5-C8-N9 38°; hydrogen bond N4-H···N9 2.18 Å; hydrogen bond O7-H···O3 2.10 Å", "energy_above_the_lowest_kcal_per_mol": 0.00}
{"conformer": "2", "shape": "C1-C2-N4-C5 -178°; C2-N4-C5-N6 -56°; N4-C5-N6-H16 54°; N4-C5-O7-H18 -151°; N4-C5-C8-N9 156°; hydrogen bond N6-H···O3 2.25 Å; hydrogen bond O7-H···N9 2.02 Å", "energy_above_the_lowest_kcal_per_mol": 0.96}
{"conformer": "3", "shape": "C1-C2-N4-C5 -177°; C2-N4-C5-N6 164°; N4-C5-N6-H16 130°; N4-C5-O7-H18 -50°; N4-C5-C8-N9 -86°; hydrogen bond O7-H···O3 1.93 Å", "energy_above_the_lowest_kcal_per_mol": 1.76}
{"conformer": "4", "shape": "C1-C2-N4-C5 -175°; C2-N4-C5-N6 73°; N4-C5-N6-H16 -69°; N4-C5-O7-H18 54°; N4-C5-C8-N9 -172°; hydrogen bond O7-H···O3 1.93 Å", "energy_above_the_lowest_kcal_per_mol": 2.09}
{"conformer": "5", "shape": "C1-C2-N4-C5 166°; C2-N4-C5-N6 159°; N4-C5-N6-H16 167°; N4-C5-O7-H18 -33°; N4-C5-C8-N9 51°; hydrogen bond O7-H···O3 1.76 Å", "energy_above_the_lowest_kcal_per_mol": 3.02}

O=C([SiH3])CC(=O)c1ccco1

{"conformer": "1", "shape": "O1-C2-C4-C5 136°; C2-C4-C5-O6 12°; C4-C5-C7-C8 -179°", "energy_above_the_lowest_kcal_per_mol": 0.00}
{"conformer": "2", "shape": "O1-C2-C4-C5 -114°; C2-C4-C5-O6 -91°; C4-C5-C7-C8 -5°", "energy_above_the_lowest_kcal_per_mol": 1.45}